# Heats of reaction, calculated (gas phase, 298.15 K, ±0.6 kcal/mol)

reaction                                             type                                           heat of reaction (kcal/mol)  ΔG (kcal/mol)
C=CCCCC(F)(F)F + water (O) -> OCCCCCC(F)(F)F         addition of water to the C=C bond              -8.3                         2.6
C=CCCCC=C + hydrogen ([H][H]) -> C=CCCCCC            hydrogenation of the C=C bond                  -29.8                        -22.0
C=CCCCCC + 1,3-butadiene (C=CC=C) -> CCCCCC1CC=CCC1  Diels-Alder reaction with 1,3-butadiene        -39.1                        -24.2
C=CCCCCC#N + water (O) -> C=CCCCCC(N)=O              addition of water to the C≡N bond              -16.5                        -6.4
C=CCCCCC=C + hydrogen ([H][H]) -> C=CCCCCCC          hydrogenation of the C=C bond                  -30.2                        -22.7
C=CCCCCCO + hydrogen chloride (Cl) -> CC(Cl)CCCCCO   addition of hydrogen chloride to the C=C bond  -17.9                        -7.2
C=CCCCCO -> C=CCCCC=O + hydrogen ([H][H])            loss of hydrogen from the alcohol              15.9                         7.6
C=CCCCCOC + methane (C) -> 1-butene (C=CCC) + CCCOC  exchange of groups with methane                2.9                          0.8